## Electron affinities of radicals (computed, isolated molecules, 298.15 K, ±1.9 kJ/mol)

{"radical": "CCC1C[C]1C(N)=O", "anion": "CCC1C[C-]1C(N)=O", "electron_affinity_kj_per_mol": 153}
{"radical": "CC(=O)[CH]C(C)C(C)C", "anion": "CC(=O)[CH-]C(C)C(C)C", "electron_affinity_kj_per_mol": 168}
{"radical": "CCC(C)CCC[O]", "anion": "CCC(C)CCC[O-]", "electron_affinity_kj_per_mol": 183}
{"radical": "CSC=C[O]", "anion": "CSC=C[O-]", "electron_affinity_kj_per_mol": 185}
{"radical": "[CH2]C(=O)CC(C)C(C)C", "anion": "[CH2-]C(=O)CC(C)C(C)C", "electron_affinity_kj_per_mol": 185}
{"radical": "CCC[C](Br)S(C)=O", "anion": "CCC[C-](Br)S(C)=O", "electron_affinity_kj_per_mol": 192}
{"radical": "[CH2]S(=O)C(Br)CCC", "anion": "[CH2-]S(=O)C(Br)CCC", "electron_affinity_kj_per_mol": 195}
{"radical": "CCC1CC1C([NH])=O", "anion": "CCC1CC1C([NH-])=O", "electron_affinity_kj_per_mol": 271}
{"radical": "[O]c1ccnc(Cl)c1", "anion": "[O-]c1ccnc(Cl)c1", "electron_affinity_kj_per_mol": 325}